**Computed bond strengths (gas phase, 298.15 K, some bonds left out, ±2 kJ/mol)**

**CS(=O)(=O)C1CCCCC1CN**

bond	radicals formed	bond dissociation enthalpy (kJ/mol)
C-S	[CH3] + NCC1CCCCC1[S](=O)=O	297.3
C-S	C[S](=O)=O + NCC1[CH]CCCC1	304.0
C-C	CS(=O)(=O)C1[CH]CCCC1 + [CH2]N	344.8
C-N	[CH2]C1CCCCC1S(C)(=O)=O + [NH2]	365.4
C-H	[CH2]S(=O)(=O)C1CCCCC1CN + [H]	436.0
C-H	CS(=O)(=O)[C]1CCCCC1CN + [H]	406.3
C-H	CS(=O)(=O)C1[CH]CCCC1CN + [H]	411.2
C-H	CS(=O)(=O)C1C[CH]CCC1CN + [H]	416.2
C-H	CS(=O)(=O)C1CC[CH]CC1CN + [H]	414.4
C-H	CS(=O)(=O)C1CCC[CH]C1CN + [H]	417.4
C-H	CS(=O)(=O)C1CCCC[C]1CN + [H]	401.4
C-H	CS(=O)(=O)C1CCCCC1[CH]N + [H]	386.1
N-H	CS(=O)(=O)C1CCCCC1C[NH] + [H]	420.7

**O=[N+]([O-])c1ccnc(Cc2ccccc2)c1**

bond	radicals formed	bond dissociation enthalpy (kJ/mol)
C-C	O=[N+]([O-])c1c[c]ncc1 + [CH2]c1ccccc1	371.7
C-C	[CH2]c1cc([N+](=O)[O-])ccn1 + [c]1ccccc1	385.2
C-H	O=[N+]([O-])c1[c]cnc(Cc2ccccc2)c1 + [H]	487.9
C-H	O=[N+]([O-])c1c[c]nc(Cc2ccccc2)c1 + [H]	452.9
C-H	O=[N+]([O-])c1ccnc([CH]c2ccccc2)c1 + [H]	342.3
C-H	O=[N+]([O-])c1ccnc(Cc2[c]cccc2)c1 + [H]	471.1
C-H	O=[N+]([O-])c1ccnc(Cc2c[c]ccc2)c1 + [H]	471.2
C-H	O=[N+]([O-])c1ccnc(Cc2cc[c]cc2)c1 + [H]	472.7
C-H	O=[N+]([O-])c1[c]c(Cc2ccccc2)ncc1 + [H]	484.6
C-N	O=[N+][O-] + [c]1ccnc(Cc2ccccc2)c1	296.3

**N#CC=C=COc1ccccc1**

bond	radicals formed	bond dissociation enthalpy (kJ/mol)
C-C	[C]#N + [CH]=C=COc1ccccc1	444.7
C-O	[CH]=C=CC#N + [O]c1ccccc1	215.6
C-O	N#CC=C=C[O] + [c]1ccccc1	343.7
C-H	N#C[C]=C=COc1ccccc1 + [H]	353.5
C-H	N#CC=C=[C]Oc1ccccc1 + [H]	377.7
C-H	N#CC=C=COc1c[c]ccc1 + [H]	472.5
C-H	N#CC=C=COc1cc[c]cc1 + [H]	475.0

**Nc1ncccn1**

bond	radicals formed	bond dissociation enthalpy (kJ/mol)
C-N	[NH2] + [c]1ncccn1	465.8
N-H	[NH]c1ncccn1 + [H]	436.1
C-H	Nc1n[c]ccn1 + [H]	445.2
C-H	Nc1nc[c]cn1 + [H]	484.5

**NNc1cccs1**

bond	radicals formed	bond dissociation enthalpy (kJ/mol)
N-N	[NH2] + [NH]c1cccs1	187.7
C-N	[NH]N + [c]1cccs1	357.4
N-H	[NH]Nc1cccs1 + [H]	335.6
N-H	N[N]c1cccs1 + [H]	291.3
C-H	NNc1[c]ccs1 + [H]	485.2
C-H	NNc1c[c]cs1 + [H]	480.9
C-H	NNc1cc[c]s1 + [H]	493.5

**C=CCN(C)C(=O)CC#N**

bond	radicals formed	bond dissociation enthalpy (kJ/mol)
C-C	[CH]=C + [CH2]N(C)C(=O)CC#N	393.8
C-N	[CH2]C=C + C[N]C(=O)CC#N	320.5
C-N	C=CC[N]C(=O)CC#N + [CH3]	381.9
C-N	C=CC[N]C + N#CC[C]=O	395.6
C-C	C=CCN(C)[C]=O + [CH2]C#N	323.0
C-C	[CH2]C(=O)N(C)CC=C + [C]#N	483.5
C-H	[CH]=CCN(C)C(=O)CC#N + [H]	468.0
C-H	C=[C]CN(C)C(=O)CC#N + [H]	456.6
C-H	C=C[CH]N(C)C(=O)CC#N + [H]	349.8
C-H	[CH2]N(CC=C)C(=O)CC#N + [H]	393.1
C-H	C=CCN(C)C(=O)[CH]C#N + [H]	390.8